## Enthalpies of homolysis, computed (gas phase, 298.15 K, some bonds left out, ±0.02 eV)

### COC1NC1Br

| bond | radicals formed | enthalpy of homolysis (eV) |
| --- | --- | --- |
| C-H | COC1N[C]1Br + hydrogen atom, [H] | 4.448 |
| C-H | CO[C]1NC1Br + hydrogen atom, [H] | 4.421 |
| N-H | COC1[N]C1Br + hydrogen atom, [H] | 4.292 |
| C-H | [CH2]OC1NC1Br + hydrogen atom, [H] | 4.245 |
| C-O | methoxy radical, C[O] + BrC1[CH]N1 | 4.126 |
| C-Br | COC1[CH]N1 + bromine atom, [Br] | 3.248 |

### COC1NC1CF

| bond | radicals formed | enthalpy of homolysis (eV) |
| --- | --- | --- |
| C-F | [CH2]C1NC1OC + fluorine atom, [F] | 4.731 |
| C-H | COC1N[C]1CF + hydrogen atom, [H] | 4.479 |
| C-H | CO[C]1NC1CF + hydrogen atom, [H] | 4.436 |
| N-H | COC1[N]C1CF + hydrogen atom, [H] | 4.261 |
| C-C | COC1[CH]N1 + [CH2]F | 4.238 |
| C-H | [CH2]OC1NC1CF + hydrogen atom, [H] | 4.231 |
| C-H | COC1NC1[CH]F + hydrogen atom, [H] | 4.216 |
| C-O | methoxy radical, C[O] + FCC1[CH]N1 | 4.079 |

### COCC1NC1C(C)=O

| bond | radicals formed | enthalpy of homolysis (eV) |
| --- | --- | --- |
| C-H | COC[C]1NC1C(C)=O + hydrogen atom, [H] | 4.473 |
| C-H | COCC1N[C]1C(C)=O + hydrogen atom, [H] | 4.340 |
| N-H | COCC1[N]C1C(C)=O + hydrogen atom, [H] | 4.194 |
| C-H | [CH2]OCC1NC1C(C)=O + hydrogen atom, [H] | 4.194 |
| C-H | [CH2]C(=O)C1NC1COC + hydrogen atom, [H] | 4.119 |
| C-H | CO[CH]C1NC1C(C)=O + hydrogen atom, [H] | 3.995 |
| C-C | [CH2]OC + CC(=O)C1[CH]N1 | 3.984 |
| C-C | COCC1[CH]N1 + acetyl radical, C[C]=O | 3.966 |
| C-C | COCC1NC1[C]=O + methyl radical, [CH3] | 3.734 |
| C-O | methyl radical, [CH3] + CC(=O)C1NC1C[O] | 3.585 |
| C-O | methoxy radical, C[O] + [CH2]C1NC1C(C)=O | 3.537 |

### COCC1NC1CCl

| bond | radicals formed | enthalpy of homolysis (eV) |
| --- | --- | --- |
| C-H | COC[C]1NC1CCl + hydrogen atom, [H] | 4.507 |
| C-H | COCC1N[C]1CCl + hydrogen atom, [H] | 4.455 |
| N-H | COCC1[N]C1CCl + hydrogen atom, [H] | 4.226 |
| C-H | COCC1NC1[CH]Cl + hydrogen atom, [H] | 4.203 |
| C-H | [CH2]OCC1NC1CCl + hydrogen atom, [H] | 4.203 |
| C-C | COCC1[CH]N1 + [CH2]Cl | 4.159 |
| C-C | [CH2]OC + ClCC1[CH]N1 | 4.056 |
| C-H | CO[CH]C1NC1CCl + hydrogen atom, [H] | 4.033 |
| C-O | methyl radical, [CH3] + [O]CC1NC1CCl | 3.627 |
| C-O | methoxy radical, C[O] + [CH2]C1NC1CCl | 3.604 |
| C-Cl | [CH2]C1NC1COC + chlorine atom, [Cl] | 3.572 |

### COCC1NC1N(C)C

| bond | radicals formed | enthalpy of homolysis (eV) |
| --- | --- | --- |
| C-H | COC[C]1NC1N(C)C + hydrogen atom, [H] | 4.438 |
| C-H | COCC1N[C]1N(C)C + hydrogen atom, [H] | 4.260 |
| N-H | COCC1[N]C1N(C)C + hydrogen atom, [H] | 4.196 |
| C-H | [CH2]OCC1NC1N(C)C + hydrogen atom, [H] | 4.171 |
| C-C | [CH2]OC + CN(C)C1[CH]N1 | 4.058 |
| C-H | CO[CH]C1NC1N(C)C + hydrogen atom, [H] | 4.034 |
| C-H | [CH2]N(C)C1NC1COC + hydrogen atom, [H] | 4.027 |
| C-N | COCC1[CH]N1 + C[N]C | 3.853 |
| C-O | methyl radical, [CH3] + CN(C)C1NC1C[O] | 3.606 |
| C-O | methoxy radical, C[O] + [CH2]C1NC1N(C)C | 3.581 |
| C-N | C[N]C1NC1COC + methyl radical, [CH3] | 3.295 |

### COCC1NC1[N+](=O)[O-]

| bond | radicals formed | enthalpy of homolysis (eV) |
| --- | --- | --- |
| C-H | COCC1N[C]1[N+](=O)[O-] + hydrogen atom, [H] | 4.591 |
| C-H | COC[C]1NC1[N+](=O)[O-] + hydrogen atom, [H] | 4.545 |
| N-H | COCC1[N]C1[N+](=O)[O-] + hydrogen atom, [H] | 4.349 |
| C-H | [CH2]OCC1NC1[N+](=O)[O-] + hydrogen atom, [H] | 4.203 |
| C-H | CO[CH]C1NC1[N+](=O)[O-] + hydrogen atom, [H] | 4.035 |
| C-C | [CH2]OC + O=[N+]([O-])C1[CH]N1 | 4.035 |
| C-O | methyl radical, [CH3] + [O]CC1NC1[N+](=O)[O-] | 3.665 |
| C-O | methoxy radical, C[O] + [CH2]C1NC1[N+](=O)[O-] | 3.585 |
| C-N | COCC1[CH]N1 + O=[N+][O-] | 2.951 |

### COCC1NC1c1ccc([N+](=O)[O-])cc1

| bond | radicals formed | enthalpy of homolysis (eV) |
| --- | --- | --- |
| C-H | COCC1NC1c1c[c]c([N+](=O)[O-])cc1 + hydrogen atom, [H] | 4.995 |
| C-H | COCC1NC1c1[c]cc([N+](=O)[O-])cc1 + hydrogen atom, [H] | 4.979 |
| C-C | COCC1[CH]N1 + O=[N+]([O-])c1cc[c]cc1 | 4.887 |
| C-H | COC[C]1NC1c1ccc([N+](=O)[O-])cc1 + hydrogen atom, [H] | 4.530 |
| N-H | COCC1[N]C1c1ccc([N+](=O)[O-])cc1 + hydrogen atom, [H] | 4.232 |
| C-H | [CH2]OCC1NC1c1ccc([N+](=O)[O-])cc1 + hydrogen atom, [H] | 4.207 |
| C-H | COCC1N[C]1c1ccc([N+](=O)[O-])cc1 + hydrogen atom, [H] | 4.178 |
| C-C | [CH2]OC + O=[N+]([O-])c1ccc(C2[CH]N2)cc1 | 4.103 |
| C-H | CO[CH]C1NC1c1ccc([N+](=O)[O-])cc1 + hydrogen atom, [H] | 4.010 |
| C-O | methyl radical, [CH3] + [O]CC1NC1c1ccc([N+](=O)[O-])cc1 | 3.640 |
| C-O | methoxy radical, C[O] + [CH2]C1NC1c1ccc([N+](=O)[O-])cc1 | 3.597 |

### COc1ccc(C2NC2C(C)(C)C)cc1

| bond | radicals formed | enthalpy of homolysis (eV) |
| --- | --- | --- |
| C-H | COc1c[c]c(C2NC2C(C)(C)C)cc1 + hydrogen atom, [H] | 4.890 |
| C-H | COc1[c]cc(C2NC2C(C)(C)C)cc1 + hydrogen atom, [H] | 4.882 |
| C-C | COc1cc[c]cc1 + CC(C)(C)C1[CH]N1 | 4.784 |
| C-H | COc1ccc(C2N[C]2C(C)(C)C)cc1 + hydrogen atom, [H] | 4.480 |
| C-H | [CH2]C(C)(C)C1NC1c1ccc(OC)cc1 + hydrogen atom, [H] | 4.450 |
| C-O | methoxy radical, C[O] + CC(C)(C)C1NC1c1cc[c]cc1 | 4.434 |
| C-H | [CH2]Oc1ccc(C2NC2C(C)(C)C)cc1 + hydrogen atom, [H] | 4.230 |
| C-H | COc1ccc([C]2NC2C(C)(C)C)cc1 + hydrogen atom, [H] | 4.135 |
| N-H | COc1ccc(C2[N]C2C(C)(C)C)cc1 + hydrogen atom, [H] | 4.111 |
| C-C | COc1ccc(C2[CH]N2)cc1 + tert-butyl radical, C[C](C)C | 4.088 |
| C-C | COc1ccc(C2NC2[C](C)C)cc1 + methyl radical, [CH3] | 3.682 |
| C-O | methyl radical, [CH3] + CC(C)(C)C1NC1c1ccc([O])cc1 | 2.737 |